Computed bond dissociation enthalpies (gas phase, 298.15 K, some bonds left out, machine-learned potential, ±1.8 kJ/mol)

CCB(C)C:

bond: radicals formed; bond dissociation enthalpy (kJ/mol)
- C-C: methyl radical ([CH3]) + [CH2]B(C)C; 342
- C-H: C[CH]B(C)C + hydrogen atom ([H]); 379
- C-H: [CH2]B(C)CC + hydrogen atom ([H]); 403
- C-H: [CH2]CB(C)C + hydrogen atom ([H]); 407
- C-B: ethyl radical ([CH2]C) + C[B]C; 419
- C-B: C[B]CC + methyl radical ([CH3]); 432

ONc1nnon1:

- O-H: [O]Nc1nnon1 + hydrogen atom ([H]); 329
- N-H: O[N]c1nnon1 + hydrogen atom ([H]); 336
- C-N: [NH]O + [c]1nnon1; 393

CC(=O)OCC=CC(=O)CCl:

- C-O: CC([O])=O + [CH2]C=CC(=O)CCl; 293
- C-Cl: [CH2]C(=O)C=CCOC(C)=O + chlorine atom ([Cl]); 319
- C-H: CC(=O)O[CH]C=CC(=O)CCl + hydrogen atom ([H]); 331
- C-C: CC(=O)OCC=C[C]=O + [CH2]Cl; 332
- C-H: CC(=O)OCC=CC(=O)[CH]Cl + hydrogen atom ([H]); 373
- C-C: methyl radical ([CH3]) + O=[C]OCC=CC(=O)CCl; 398
- C-C: [CH]=CCOC(C)=O + O=[C]CCl; 404
- C-H: [CH2]C(=O)OCC=CC(=O)CCl + hydrogen atom ([H]); 412
- C-O: acetyl radical (C[C]=O) + [O]CC=CC(=O)CCl; 418
- C-C: [CH2]OC(C)=O + [CH]=CC(=O)CCl; 422
- C-H: CC(=O)OCC=[C]C(=O)CCl + hydrogen atom ([H]); 451
- C-H: CC(=O)OC[C]=CC(=O)CCl + hydrogen atom ([H]); 461